## Proton affinity by substituent, calculated (isolated molecules, 298.15 K, machine-learned potential, ±0.03 eV)

| substituent | molecule | product | proton affinity (eV) |
| --- | --- | --- | --- |
| nitro | C#CCOC(=O)c1cccc([N+](=O)[O-])c1 | C#CC[OH+]C(=O)c1cccc([N+](=O)[O-])c1 | 7.544 |
| trifluoromethyl | C#CCOC(=O)c1cccc(C(F)(F)F)c1 | C#CC[OH+]C(=O)c1cccc(C(F)(F)F)c1 | 7.588 |
| methylsulfonyl | C#CCOC(=O)c1cccc(S(C)(=O)=O)c1 | C#CC[OH+]C(=O)c1cccc(S(C)(=O)=O)c1 | 7.707 |
| formyl | C#CCOC(=O)c1cccc(C=O)c1 | C#CC[OH+]C(=O)c1cccc(C=O)c1 | 7.725 |
| bromo | C#CCOC(=O)c1cccc(Br)c1 | C#CC[OH+]C(=O)c1cccc(Br)c1 | 7.761 |
| carboxy | C#CCOC(=O)c1cccc(C(=O)O)c1 | C#CC[OH+]C(=O)c1cccc(C(=O)O)c1 | 7.762 |
| mercapto | C#CCOC(=O)c1cccc(S)c1 | C#CC[OH+]C(=O)c1cccc(S)c1 | 7.790 |
| carbamoyl | C#CCOC(=O)c1cccc(C(N)=O)c1 | C#CC[OH+]C(=O)c1cccc(C(N)=O)c1 | 7.835 |
| hydroxy | C#CCOC(=O)c1cccc(O)c1 | C#CC[OH+]C(=O)c1cccc(O)c1 | 7.845 |
| methoxy | C#CCOC(=O)c1cccc(OC)c1 | C#CC[OH+]C(=O)c1cccc(OC)c1 | 7.913 |
| acetoxy | C#CCOC(=O)c1cccc(OC(C)=O)c1 | C#CC[OH+]C(=O)c1cccc(OC(C)=O)c1 | 7.987 |
| acetamido | C#CCOC(=O)c1cccc(NC(C)=O)c1 | C#CC[OH+]C(=O)c1cccc(NC(C)=O)c1 | 8.098 |